## Conformers, computed (gas phase, atoms numbered as in the SMILES, hydrogens last, from a machine-learned potential, ±0.004 eV)

### CC(C)(C)[C@@H]1CCNCC[C@@H]1C(=O)Nc1ccccc1

| conformer | shape | relative energy (eV) |
| --- | --- | --- |
| 1 | C1-C2-C5-C6 179°; C10-C11-C12-O13 114°; C11-C12-N14-C15 -177°; C12-N14-C15-C16 0°; hydrogen bond N14-H···N8 1.90 Å | 0.000 |
| 2 | C1-C2-C5-C6 -175°; C10-C11-C12-O13 -81°; C11-C12-N14-C15 -176°; C12-N14-C15-C16 174°; hydrogen bond N8-H···O13 2.19 Å | 0.173 |
| 3 | C1-C2-C5-C6 179°; C10-C11-C12-O13 -76°; C11-C12-N14-C15 -179°; C12-N14-C15-C16 -177°; hydrogen bond N8-H···O13 2.21 Å | 0.173 |
| 4 | C1-C2-C5-C6 179°; C10-C11-C12-O13 -63°; C11-C12-N14-C15 180°; C12-N14-C15-C16 -7° | 0.193 |

### CC(C)(C)[C@@H]1CCNCC[C@H]1C(=O)Nc1ccccc1

| conformer | shape | relative energy (eV) |
| --- | --- | --- |
| 1 | C1-C2-C5-C6 52°; C10-C11-C12-O13 83°; C11-C12-N14-C15 176°; C12-N14-C15-C16 -1° | 0.000 |
| 2 | C1-C2-C5-C6 -163°; C10-C11-C12-O13 62°; C11-C12-N14-C15 180°; C12-N14-C15-C16 178° | 0.078 |
| 3 | C1-C2-C5-C6 -43°; C10-C11-C12-O13 -121°; C11-C12-N14-C15 175°; C12-N14-C15-C16 -177° | 0.097 |
| 4 | C1-C2-C5-C6 81°; C10-C11-C12-O13 46°; C11-C12-N14-C15 -173°; C12-N14-C15-C16 171° | 0.135 |

### COc1cccc(S(=O)(=O)NCF)c1

| conformer | shape | relative energy (eV) |
| --- | --- | --- |
| 1 | C1-O2-C3-C4 -179°; C6-C7-S8-O9 -156°; C7-S8-N11-C12 78°; S8-N11-C12-F13 -79° | 0.000 |
| 2 | C1-O2-C3-C4 -180°; C6-C7-S8-O9 23°; C7-S8-N11-C12 75°; S8-N11-C12-F13 -80° | 0.016 |
| 3 | C1-O2-C3-C4 0°; C6-C7-S8-O9 -23°; C7-S8-N11-C12 -76°; S8-N11-C12-F13 80° | 0.036 |
| 4 | C1-O2-C3-C4 -179°; C6-C7-S8-O9 22°; C7-S8-N11-C12 -119°; S8-N11-C12-F13 -80° | 0.102 |

### CC/C=C\C=C/[Si](C)(C)C

| conformer | shape | relative energy (eV) |
| --- | --- | --- |
| 1 | C1-C2-C3-C4 -115°; C3-C4-C5-C6 179°; C5-C6-Si7-C8 61° | 0.000 |
| 2 | C1-C2-C3-C4 -105°; C3-C4-C5-C6 179°; C5-C6-Si7-C8 -179° | 0.002 |

### CC/C=C\C=C\[Si](C)(C)C

| conformer | shape | relative energy (eV) |
| --- | --- | --- |
| 1 | C1-C2-C3-C4 -112°; C3-C4-C5-C6 179°; C5-C6-Si7-C8 -122° | 0.000 |
| 2 | C1-C2-C3-C4 -107°; C3-C4-C5-C6 41°; C5-C6-Si7-C8 118° | 0.129 |
| 3 | C1-C2-C3-C4 140°; C3-C4-C5-C6 37°; C5-C6-Si7-C8 119° | 0.130 |
| 4 | C1-C2-C3-C4 0°; C3-C4-C5-C6 -180°; C5-C6-Si7-C8 -180° | 0.182 |

### CC(C)[C@@H]1C[N@@]1C(F)F

| conformer | shape | relative energy (eV) |
| --- | --- | --- |
| 1 | C1-C2-C4-C5 147°; C5-N6-C7-F8 35° | 0.000 |
| 2 | C1-C2-C4-C5 148°; C5-N6-C7-F8 33° | 0.006 |
| 3 | C1-C2-C4-C5 22°; C5-N6-C7-F8 37° | 0.033 |
| 4 | C1-C2-C4-C5 -95°; C5-N6-C7-F8 35° | 0.046 |
| 5 | C1-C2-C4-C5 -96°; C5-N6-C7-F8 154° | 0.082 |